**Isomers of C12H17N2PS, calculated (gas phase, 298.15 K, machine-learned potential, ±0.7 kcal/mol)**

isomer	ΔH relative to the lowest isomer listed (kcal/mol)
CP(C)c1c(S)cncc1C(C)(C)CC#N	0.0
CP(C)CC(C)(C)c1cc2cscc2nn1	12.6